Geometry and vibrations of C=C(C)[C@H]1C[C@H]1/C=C/c1ccc(C#N)cc1, C15H15N (calculated, gas phase, Å, at the energy minimum)

Harmonic vibrations (cm^-1): 14, 36, 49, 58, 94, 133, 145, 172, 193, 237, 263, 284, 299, 386, 392, 406, 439, 481, 503, 520, 550, 556, 598, 657, 701, 732, 736, 781, 832, 836, 847, 852, 878, 894, 918, 927, 970, 972, 987, 992, 997, 1037, 1048, 1062, 1070, 1116, 1129, 1130, 1183, 1197, 1212, 1226, 1244, 1269, 1289, 1318, 1331, 1348, 1404, 1412, 1430, 1446, 1450, 1487, 1496, 1501, 1547, 1603, 1656, 1699, 1703, 2276, 3027, 3088, 3129, 3140, 3143, 3146, 3148, 3156, 3170, 3183, 3194, 3209, 3210, 3236, 3239
Zero-point energy: 670.2 kJ/mol
Entropy at 298.15 K (vibrations below 60 cm^-1 counted as 60): 521.1 J/(mol K)
Rotational constants (GHz): 1.320, 0.200, 0.186

31
C=C(C)[C@H]1C[C@H]1/C=C/c1ccc(C#N)cc1 C15H15N
C -0.1315 2.0143 2.6280
C 2.1329 -0.3275 -1.0759
H -0.9892 -2.6703 -3.2029
H 1.2342 -3.9734 -0.8442
C 0.4418 -3.2325 -0.9642
H -1.7644 0.6013 0.0168
C 0.7608 -2.2976 -2.0930
C -1.5988 1.1485 0.9338
H 0.3771 -2.6804 -0.0244
H 0.1931 -1.4579 -3.9453
C -0.0560 -2.1283 -3.1349
C 0.9134 0.1985 -0.4542
C 0.8877 0.7854 0.7505
C -1.2158 2.5373 3.3156
N -4.5460 3.3232 4.0806
H -0.4976 -3.7547 -1.1306
H -1.0729 3.0761 4.2408
H 0.8657 2.1495 3.0249
H 3.0331 -0.2261 -0.4853
H 3.2797 -0.0223 -2.9635
H 1.4806 0.2176 -3.1221
C 2.2950 -0.2394 -2.5792
H -0.0005 0.0837 -1.0272
C -2.5025 2.3645 2.8071
H 1.8216 0.8960 1.2921
C -0.2975 1.3153 1.4276
C -2.6886 1.6656 1.6101
H -3.6882 1.5293 1.2235
H 2.9139 -2.2198 -1.8605
C -3.6321 2.8953 3.5113
C 2.0511 -1.5711 -1.9551